# Isomers of C6H10N2O, calculated (isolated molecules, 298.15 K, from a machine-learned potential, ±0.008 eV)

| isomer | relative enthalpy (eV) |
| --- | --- |
| C=CC/C=N\CC(N)=O | 0.100 |
| C=CC/C=N/CC(N)=O | 0.000 |